Geometry (calculated, isolated molecules, Å, at the energy minimum)

17
C7H8BF
H -0.3285 -2.2477 -0.8554
H 2.5770 1.2869 1.0127
C 1.6607 -1.7244 -0.2514
B -1.7642 0.0026 -0.3695
H -2.3178 1.6489 0.9998
C -0.2584 -0.2294 -0.1294
H 0.1853 1.7291 0.6615
H 2.0786 -2.6885 -0.5043
C 2.4759 -0.7277 0.2741
C 1.9402 0.5160 0.6024
C 0.5892 0.7588 0.4011
F -3.8139 1.3904 -0.3243
H 3.5288 -0.9180 0.4299
C -2.4451 1.3770 -0.0532
H -2.4278 -0.8840 -0.8091
H -1.9881 2.1833 -0.6367
C 0.3084 -1.4734 -0.4481

Structure: FCBc1ccccc1

27
C11H14BF
H -0.6705 1.6101 -2.3387
C 2.2809 -0.0212 0.6934
C 1.1125 0.2614 -1.5259
C -0.9827 1.1872 -0.0258
C 2.6305 -0.7722 1.8101
C 1.1483 -1.9074 -0.2474
H 2.5950 1.0132 0.6354
H -1.9966 3.1711 -0.4015
B -0.2099 1.0995 -1.3568
H -4.0868 1.1055 -0.1006
H 1.8847 1.0080 -1.7580
C -2.1307 2.2157 0.1026
H -2.2914 -0.4792 0.6305
H -3.2197 1.3954 -1.6159
C -3.1022 1.2113 -0.5502
C -2.0918 0.0777 -0.2825
C 1.5360 -0.5712 -0.3509
H 1.0468 -0.3497 -2.4303
H 1.1932 -3.7143 0.9421
F 2.5596 -2.8287 2.9460
C 1.4877 -2.6787 0.8597
H 3.2080 -0.3507 2.6195
H -0.3853 1.0057 0.8654
H -1.9280 -0.6403 -1.0894
C 2.2243 -2.0919 1.8707
H 0.5731 -2.3575 -1.0463
H -2.3851 2.4013 1.1450

Structure: Fc1ccc(CBC2CCC2)cc1

17
C7H7BClF
F -3.5305 0.9756 0.5937
H 0.0040 0.6005 -2.1355
B 1.9358 -1.6225 -0.4961
C -1.7414 0.8002 -0.9155
C -1.4181 0.4182 1.4524
H 1.6043 -2.1477 -1.5070
C 1.9258 -0.0727 -0.3133
H 0.5745 -0.0838 2.0481
C -2.2280 0.7309 0.3764
C 0.4621 0.2410 -0.0699
C -0.3918 0.5476 -1.1301
H 2.2618 0.4384 -1.2149
Cl 2.3326 -2.6716 0.8452
C -0.0717 0.1677 1.2178
H -1.8390 0.3720 2.4454
H 2.5279 0.2579 0.5308
H -2.4083 1.0484 -1.7275

Structure: Fc1ccc(CBCl)cc1

24
C11H10BFS
H 0.7962 0.5406 3.8889
F -4.3519 -0.8974 0.4341
H 2.9039 0.5059 -1.5161
C 1.2822 0.5646 2.9272
C -1.5838 0.7561 -1.1868
C -2.3255 -1.7892 -0.3531
H 0.6076 0.7124 -2.7436
C -1.0967 -1.5782 -0.9685
C 2.8790 0.7922 1.2868
C 2.5994 0.8590 2.6646
C -2.8172 0.5688 -0.5739
B 1.8353 0.3053 -1.0164
S 0.4067 0.2160 1.5146
H -1.2992 1.7502 -1.5067
C -0.7018 -0.3070 -1.3871
C -3.1614 -0.7051 -0.1624
H 3.8492 0.9854 0.8529
C 1.7869 0.4505 0.4993
H -2.6358 -2.7702 -0.0255
H 3.3200 1.1082 3.4275
H -3.5024 1.3879 -0.4144
H 0.9836 -0.9618 -2.5402
C 0.6558 -0.0761 -1.9835
H -0.4303 -2.4180 -1.1177

Structure: Fc1ccc(CBc2cccs2)cc1